# Geometry and vibrations, computed (gas phase, Å, at the energy minimum)

## C=C[C@H](OC/C=C\CC#N)c1ccc(C#N)cc1, C15H14N2O

Frequencies (harmonic, cm-1): 22, 33, 45, 65, 74, 87, 121, 132, 141, 173, 184, 216, 262, 292, 309, 326, 357, 386, 410, 467, 472, 519, 532, 548, 562, 584, 615, 649, 653, 725, 750, 772, 853, 864, 869, 934, 940, 941, 952, 977, 983, 991, 998, 1011, 1017, 1033, 1039, 1105, 1119, 1126, 1160, 1195, 1216, 1229, 1239, 1270, 1286, 1308, 1318, 1321, 1326, 1356, 1378, 1391, 1442, 1445, 1448, 1464, 1504, 1542, 1615, 1657, 1693, 1714, 2280, 2297, 2994, 3041, 3058, 3096, 3119, 3155, 3158, 3171, 3176, 3183, 3190, 3208, 3211, 3258
Zero-point energy: 666.0 kJ/mol
Entropy at 298.15 K (vibrations below 60 cm^-1 counted as 60): 560.6 J/(mol K)
Rotational constants (GHz): 0.479, 0.353, 0.235

32
C=C[C@H](OC/C=C\CC#N)c1ccc(C#N)cc1
N -2.2551 -4.6179 -2.2061
C -0.0542 -1.9420 -1.6613
H 0.1273 3.5089 -1.8098
C -1.2844 1.8317 -1.9544
H 0.5825 3.4579 0.5079
H -1.3417 1.0430 0.6544
H -1.2757 2.3417 1.8442
C 2.2426 -0.0717 3.3747
C -1.1225 -2.5926 0.4145
C -1.6633 -3.7894 -1.6540
H 1.5084 0.5515 3.8621
H 2.9576 -0.8880 1.5759
H -1.8081 -3.2385 0.9437
H -2.1588 2.3780 -2.3120
O 0.3170 1.1388 1.8885
H 0.0768 -2.0665 -2.7263
H 1.7135 0.9419 0.3817
C -0.4255 -1.6005 1.0826
C -0.1085 2.7254 0.1064
C 0.4552 -0.7678 0.3893
H -1.6410 1.0140 -1.3314
C 2.2171 -0.2611 2.0583
H -0.5616 -1.4578 2.1461
C 0.6358 -0.9468 -0.9776
N -0.0517 0.7898 -4.0193
H 3.0052 -0.5366 3.9817
C -0.3589 2.7541 -1.2039
C 1.1966 0.3283 1.1299
C -0.9359 -2.7640 -0.9623
C -0.6107 1.2501 -3.1182
H 1.3084 -0.2976 -1.5229
C -0.6863 1.7839 1.1176

## CNc1ncsc1C(=O)N[C@](C=O)([C@H]1CC[C@@H](C=O)C1)[C@@H](O)Br, C14H18BrN3O4S

Frequencies (harmonic, cm-1): 17, 20, 28, 41, 48, 61, 64, 73, 96, 108, 113, 116, 141, 157, 166, 209, 215, 234, 250, 262, 276, 295, 309, 329, 349, 371, 382, 401, 406, 449, 463, 493, 501, 524, 562, 616, 641, 661, 690, 705, 718, 724, 767, 797, 824, 839, 846, 865, 876, 908, 917, 938, 950, 968, 990, 1012, 1019, 1043, 1071, 1101, 1104, 1123, 1144, 1158, 1161, 1165, 1196, 1205, 1230, 1247, 1256, 1258, 1285, 1295, 1305, 1321, 1342, 1348, 1349, 1355, 1368, 1386, 1411, 1418, 1420, 1443, 1466, 1493, 1494, 1498, 1502, 1517, 1528, 1545, 1563, 1634, 1671, 1783, 1784, 2885, 2967, 3027, 3031, 3044, 3053, 3064, 3076, 3108, 3110, 3114, 3119, 3134, 3154, 3230, 3363, 3596, 3628
Zero-point energy: 840.3 kJ/mol
Entropy at 298.15 K (vibrations below 60 cm^-1 counted as 60): 693.0 J/(mol K)
Rotational constants (GHz): 0.311, 0.116, 0.101

41
CNc1ncsc1C(=O)N[C@](C=O)([C@H]1CC[C@@H](C=O)C1)[C@@H](O)Br
H 1.5504 -2.2542 -0.0846
O -0.3458 -0.3774 2.0887
C 1.8705 3.6422 1.3584
C -2.6056 -2.7516 -1.6536
H -2.2906 -6.0276 -1.3286
C -0.0923 2.4471 0.6375
O -0.0944 -2.4374 -0.3033
H 1.2934 1.9183 -0.9568
H -0.5129 3.0664 -0.1546
C 0.7583 -0.2520 1.6287
N -3.8266 -2.6290 -2.2738
H -0.8748 1.7732 0.9827
H 0.4314 2.7851 2.7112
C -4.0995 -1.3738 -2.4818
C -2.9178 -5.1746 -1.5687
C 2.3467 -0.5284 -0.2405
C 0.4267 3.3401 1.7684
C 2.6912 4.1594 2.5021
C -1.9531 -1.5454 -1.3947
S -2.9352 -0.2393 -1.9538
O 2.4291 -1.8456 0.0857
N -0.1119 -0.1954 -0.6617
C 1.1543 1.6904 0.1014
H 3.2542 2.3298 0.2678
H -3.8066 -5.1974 -0.9380
C 1.0214 0.1516 0.1680
H 2.7415 3.4771 3.3754
H 1.6572 -0.3829 2.2517
H 1.8992 4.3728 0.5490
C 2.3543 2.2708 0.8775
H -0.1723 4.2367 1.9131
H -5.0098 -1.0410 -2.9558
H -0.6026 0.5700 -1.0900
C -0.6702 -1.4284 -0.7477
H 2.5886 1.6627 1.7565
H -3.2343 -5.2486 -2.6062
O 3.2618 5.2213 2.5220
H -1.2828 -3.9891 -0.8278
H 3.1857 -0.0127 0.2161
N -2.1399 -3.9734 -1.3567
Br 2.6631 -0.2101 -2.1832

## CCc1ncccc1SC, C8H11NS

Frequencies (harmonic, cm-1): 54, 70, 97, 135, 171, 217, 238, 280, 329, 390, 445, 493, 542, 590, 681, 727, 785, 794, 813, 829, 971, 976, 992, 996, 1001, 1037, 1087, 1093, 1097, 1155, 1226, 1251, 1274, 1322, 1354, 1363, 1406, 1456, 1473, 1474, 1485, 1490, 1506, 1513, 1603, 1618, 3040, 3044, 3067, 3109, 3122, 3130, 3136, 3146, 3173, 3190, 3211
Zero-point energy: 456.2 kJ/mol
Entropy at 298.15 K (vibrations below 60 cm^-1 counted as 60): 423.1 J/(mol K)
Rotational constants (GHz): 1.442, 1.075, 0.714

21
CCc1ncccc1SC
H -2.3666 0.6085 1.3199
C 1.7464 -2.0113 0.1675
C -0.4275 0.6170 -2.6004
C 0.4551 0.3382 0.6132
H -2.3589 2.2017 2.1010
H -1.4102 0.8735 2.7993
C -1.7605 1.3224 1.8734
H 2.2363 -2.9525 -0.0467
H -1.7774 0.3673 -0.9441
S -0.3645 1.8886 0.8743
H 2.9739 -1.5480 1.8699
C -0.9794 -0.1933 -1.4289
H 0.3811 0.0743 -3.0881
H -1.2067 0.8074 -3.3368
C 1.4985 -0.0303 1.4574
N 0.7475 -1.6769 -0.6511
H -1.3868 -1.1360 -1.7896
H 1.7797 0.6249 2.2703
C 2.1600 -1.2289 1.2357
H -0.0425 1.5759 -2.2554
C 0.1024 -0.5223 -0.4409

## O=C(O)N[C@H](S)C(=O)O, C3H5NO4S

Frequencies (harmonic, cm-1): 41, 74, 77, 150, 181, 206, 293, 331, 380, 467, 533, 560, 571, 622, 673, 694, 786, 816, 892, 966, 1044, 1168, 1172, 1211, 1256, 1301, 1364, 1426, 1572, 1813, 1824, 2705, 3126, 3633, 3772, 3815
Zero-point energy: 248.3 kJ/mol
Entropy at 298.15 K (vibrations below 60 cm^-1 counted as 60): 412.1 J/(mol K)
Rotational constants (GHz): 2.064, 0.900, 0.742

14
O=C(O)N[C@H](S)C(=O)O
O 1.2754 -0.4318 -2.7550
H -0.5809 -1.0749 0.5206
C 0.4264 -0.7943 -1.7708
O 1.2018 1.4006 1.4281
H 0.9904 0.9590 -0.8590
C -0.4168 -0.0138 0.3532
N 0.3662 0.1710 -0.8194
C 0.2892 0.6253 1.5259
O -0.2448 0.2359 2.6920
H 1.2679 -1.1591 -3.3860
H 0.2250 0.7134 3.3875
O -0.1856 -1.8340 -1.7520
H -2.5641 0.3971 1.3007
S -2.0500 0.8056 0.1343

## C/C=C/P(=O)(O)O, C3H7O3P

Frequencies (harmonic, cm-1): 82, 143, 147, 184, 202, 254, 338, 342, 369, 437, 461, 520, 773, 809, 881, 927, 966, 1001, 1039, 1045, 1079, 1117, 1270, 1316, 1339, 1415, 1488, 1493, 1692, 3039, 3104, 3130, 3159, 3169, 3841, 3849
Zero-point energy: 277.7 kJ/mol
Entropy at 298.15 K (vibrations below 60 cm^-1 counted as 60): 380.9 J/(mol K)
Rotational constants (GHz): 4.266, 1.276, 1.247

14
C/C=C/P(=O)(O)O
O 1.6807 1.3173 -1.0407
H -3.1629 0.3269 -0.2688
H 2.6665 -1.2136 -1.8525
C -0.0743 -0.4172 0.1454
O 2.5619 -0.3092 0.7145
O 1.8058 -1.2565 -1.4258
H -2.7278 1.0131 1.2830
C -2.4523 0.2505 0.5546
H -2.5565 -0.7290 1.0160
H 2.8662 0.5190 1.0958
H -0.8456 1.4324 -0.4046
H -0.2305 -1.3902 0.5958
P 1.5320 -0.0201 -0.4734
C -1.0632 0.4768 0.0607